# Bond dissociation enthalpy by substituent (computed, gas phase, 298.15 K, machine-learned potential, ±0.5 kcal/mol)

| substituent | molecule | product | bond dissociation enthalpy (kcal/mol) |
| --- | --- | --- | --- |
| methylsulfonyl | CC(C)CC(C)(C)S(C)(=O)=O | [CH2]C(C)(CC(C)C)S(C)(=O)=O + [H] | 99.4 |
| isopropyl | CC(C)CC(C)(C)C(C)C | [CH2]C(C)(CC(C)C)C(C)C + [H] | 100.4 |
| aminomethyl | CC(C)CC(C)(C)CN | [CH2]C(C)(CN)CC(C)C + [H] | 100.9 |
| methyl | CC(C)CC(C)(C)C | [CH2]C(C)(C)CC(C)C + [H] | 101.1 |
| methylthio | CSC(C)(C)CC(C)C | [CH2]C(C)(CC(C)C)SC + [H] | 101.5 |
| dimethylamino | CC(C)CC(C)(C)N(C)C | [CH2]C(C)(CC(C)C)N(C)C + [H] | 101.9 |
| carboxy | CC(C)CC(C)(C)C(=O)O | [CH2]C(C)(CC(C)C)C(=O)O + [H] | 102.5 |
| cyano | CC(C)CC(C)(C)C#N | [CH2]C(C)(C#N)CC(C)C + [H] | 103.6 |